Computed bonds broken and formed (isolated molecules, 298.15 K, bond dissociation enthalpies in kJ/mol, ±2 kJ/mol)

N-methylacetamide (CNC(C)=O) + hydrogen peroxide (OO) -> water (O) + CNC(=O)CO: ΔH -259 kJ/mol
  broken: H-C in N-methylacetamide (CNC(C)=O) 412, O-O in hydrogen peroxide (OO) 210
  formed: H-O in water (O) 496, C-O in CNC(=O)CO 385

C#Cc1cn[nH]c1SCB(O)O + hydrogen chloride (Cl) -> C#Cc1c(Cl)n[nH]c1SCB(O)O + hydrogen ([H][H]): ΔH 85 kJ/mol
  broken: C-H in C#Cc1cn[nH]c1SCB(O)O 494, Cl-H in hydrogen chloride (Cl) 431
  formed: C-Cl in C#Cc1c(Cl)n[nH]c1SCB(O)O 405, H-H in hydrogen ([H][H]) 435